## Enthalpies of homolysis of Cc1cc(O)c(S(C)(=O)=O)o1 (calculated, isolated molecules, 298.15 K, ±0.5 kcal/mol)

bond  radicals formed                                    enthalpy of homolysis (kcal/mol)
C-C   methyl radical ([CH3]) + CS(=O)(=O)c1o[c]cc1O      113.9
C-O   Cc1c[c]c(S(C)(=O)=O)o1 + hydroxyl radical ([OH])   122.0
C-S   Cc1cc(O)[c]o1 + C[S](=O)=O                         95.3
C-S   Cc1cc(O)c([S](=O)=O)o1 + methyl radical ([CH3])    73.0
C-H   [CH2]c1cc(O)c(S(C)(=O)=O)o1 + hydrogen atom ([H])  87.6
C-H   Cc1[c]c(O)c(S(C)(=O)=O)o1 + hydrogen atom ([H])    121.3
O-H   Cc1cc([O])c(S(C)(=O)=O)o1 + hydrogen atom ([H])    90.0
C-H   [CH2]S(=O)(=O)c1oc(C)cc1O + hydrogen atom ([H])    103.3